## Computed conformers (gas phase, atoms numbered as in the SMILES, hydrogens last, machine-learned potential, ±0.004 eV)

### Cc1cc(C(=O)Nc2cccc3cncnc23)cc(C(=O)O)n1

conformer: shape | energy above the lowest (eV)
- 1: C3-C4-C5-O6 -12°; C4-C5-N7-C8 -180°; C5-N7-C8-C9 0°; C18-C19-C20-O21 -1°; C19-C20-O22-H35 0°; hydrogen bond N7-H···N16 2.12 Å; hydrogen bond O22-H···N23 1.98 Å | 0.000
- 2: C3-C4-C5-O6 11°; C4-C5-N7-C8 -179°; C5-N7-C8-C9 2°; C18-C19-C20-O21 -1°; C19-C20-O22-H35 0°; hydrogen bond N7-H···N16 2.13 Å; hydrogen bond O22-H···N23 1.98 Å | 0.001
- 3: C3-C4-C5-O6 156°; C4-C5-N7-C8 -179°; C5-N7-C8-C9 -3°; C18-C19-C20-O21 0°; C19-C20-O22-H35 0°; hydrogen bond N7-H···N16 2.14 Å; hydrogen bond O22-H···N23 1.98 Å | 0.061
- 4: C3-C4-C5-O6 10°; C4-C5-N7-C8 -178°; C5-N7-C8-C9 1°; C18-C19-C20-O21 1°; C19-C20-O22-H35 -180°; hydrogen bond N7-H···N16 2.13 Å | 0.159
- 5: C3-C4-C5-O6 159°; C4-C5-N7-C8 179°; C5-N7-C8-C9 0°; C18-C19-C20-O21 0°; C19-C20-O22-H35 -180°; hydrogen bond N7-H···N16 2.14 Å | 0.204

### CO[C@@H]1CC[C@@H](Cl)[C@H](C)CC[C@@H]1OC(F)(F)F

- 1: C1-O2-C3-C4 -155°; C11-C12-O13-C14 103°; C12-O13-C14-F15 -58° | 0.000
- 2: C1-O2-C3-C4 -152°; C11-C12-O13-C14 68°; C12-O13-C14-F15 42° | 0.036
- 3: C1-O2-C3-C4 -75°; C11-C12-O13-C14 123°; C12-O13-C14-F15 179° | 0.057
- 4: C1-O2-C3-C4 -75°; C11-C12-O13-C14 121°; C12-O13-C14-F15 -60° | 0.068
- 5: C1-O2-C3-C4 -159°; C11-C12-O13-C14 108°; C12-O13-C14-F15 62° | 0.103

### CO[C@@H]1CC[C@@H](Cl)[C@H](C)CC[C@H]1OC(F)(F)F

- 1: C1-O2-C3-C4 -83°; C11-C12-O13-C14 -101°; C12-O13-C14-F15 177° | 0.000
- 2: C1-O2-C3-C4 -126°; C11-C12-O13-C14 -101°; C12-O13-C14-F15 -65° | 0.031
- 3: C1-O2-C3-C4 -146°; C11-C12-O13-C14 -121°; C12-O13-C14-F15 -57° | 0.057
- 4: C1-O2-C3-C4 -123°; C11-C12-O13-C14 -102°; C12-O13-C14-F15 56° | 0.079

### O=C(O)c1cccc(N[C@@H](C(F)F)[C@@H]2CCC[C@H]2F)c1

- 1: O1-C2-O3-H21 0°; O1-C2-C4-C5 180°; C7-C8-N9-C10 -20°; C8-N9-C10-C11 92°; N9-C10-C11-F12 79° | 0.000
- 2: O1-C2-O3-H21 0°; O1-C2-C4-C5 0°; C7-C8-N9-C10 21°; C8-N9-C10-C11 65°; N9-C10-C11-F12 -166° | 0.020
- 3: O1-C2-O3-H21 0°; O1-C2-C4-C5 179°; C7-C8-N9-C10 -154°; C8-N9-C10-C11 120°; N9-C10-C11-F12 50° | 0.029
- 4: O1-C2-O3-H21 0°; O1-C2-C4-C5 -1°; C7-C8-N9-C10 -173°; C8-N9-C10-C11 72°; N9-C10-C11-F12 71° | 0.052
- 5: O1-C2-O3-H21 0°; O1-C2-C4-C5 -178°; C7-C8-N9-C10 -174°; C8-N9-C10-C11 84°; N9-C10-C11-F12 -60° | 0.084

### CC[C@H]1C=C[C@@H](CO)C=C1

- 1: C1-C2-C3-C4 -61°; C5-C6-C7-O8 64°; C6-C7-O8-H22 -44° | 0.000
- 2: C1-C2-C3-C4 174°; C5-C6-C7-O8 63°; C6-C7-O8-H22 49° | 0.024
- 3: C1-C2-C3-C4 -62°; C5-C6-C7-O8 -62°; C6-C7-O8-H22 73° | 0.036
- 4: C1-C2-C3-C4 -63°; C5-C6-C7-O8 -171°; C6-C7-O8-H22 -175° | 0.042
- 5: C1-C2-C3-C4 -63°; C5-C6-C7-O8 -174°; C6-C7-O8-H22 68° | 0.050

### CC[C@H]1C=C[C@H](CO)C=C1

- 1: C1-C2-C3-C4 -62°; C5-C6-C7-O8 -61°; C6-C7-O8-H22 -44° | 0.000
- 2: C1-C2-C3-C4 64°; C5-C6-C7-O8 -61°; C6-C7-O8-H22 -44° | 0.019
- 3: C1-C2-C3-C4 -63°; C5-C6-C7-O8 174°; C6-C7-O8-H22 73° | 0.030
- 4: C1-C2-C3-C4 63°; C5-C6-C7-O8 174°; C6-C7-O8-H22 74° | 0.049
- 5: C1-C2-C3-C4 171°; C5-C6-C7-O8 174°; C6-C7-O8-H22 74° | 0.049